## Computed enthalpies of isomers (gas phase, 298.15 K, from a machine-learned potential, ±0.3 kcal/mol)

### C5H8O4

isomer: ΔH relative to the lowest isomer listed (kcal/mol)
- COC(=O)[C@@H](C)C(=O)O: 0.0
- O=C(O)[C@@H](CO)[C@H]1CO1: 36.2

### C12H21NSSi

- C[C@@H]1Cc2ccsc2C[C@@H]1[Si](C)(C)CN: 0.5
- C[C@@H]1Cc2ccsc2C[C@H]1[Si](C)(C)CN: 0.0